## Calculated conformers (gas phase, atoms numbered as in the SMILES, hydrogens last, from a machine-learned potential, ±0.4 kJ/mol)

### COc1ccc(C[P@H]c2cccs2)cc1

conformer: shape | relative energy (kJ/mol)
1: C1-O2-C3-C4 178°; C5-C6-C7-P8 -83°; C6-C7-P8-C9 -68°; C7-P8-C9-C10 104° | 0.0
2: C1-O2-C3-C4 -180°; C5-C6-C7-P8 93°; C6-C7-P8-C9 -69°; C7-P8-C9-C10 106° | 0.2
3: C1-O2-C3-C4 -1°; C5-C6-C7-P8 -82°; C6-C7-P8-C9 -66°; C7-P8-C9-C10 104° | 0.2
4: C1-O2-C3-C4 2°; C5-C6-C7-P8 -93°; C6-C7-P8-C9 46°; C7-P8-C9-C10 -83° | 1.7
5: C1-O2-C3-C4 180°; C5-C6-C7-P8 -91°; C6-C7-P8-C9 47°; C7-P8-C9-C10 -84° | 2.3

### N#Cc1ccc(-c2cccc(CO)c2)cc1

1: C5-C6-C7-C8 -144°; C10-C11-C12-O13 158°; C11-C12-O13-H24 173° | 0.0
2: C5-C6-C7-C8 140°; C10-C11-C12-O13 -16°; C11-C12-O13-H24 173° | 1.2

### CN(O)c1cnc(OCC(=O)Oc2ccco2)c(OCO)c1

1: C1-N2-O3-H26 -122°; C1-N2-C4-C5 -119°; N6-C7-O8-C9 -14°; C7-O8-C9-C10 -71°; O8-C9-C10-O11 -14°; hydrogen bond O21-H···O11 1.99 Å | 0.0
2: C1-N2-O3-H26 110°; C1-N2-C4-C5 -22°; N6-C7-O8-C9 1°; C7-O8-C9-C10 69°; O8-C9-C10-O11 18° | 9.7
3: C1-N2-O3-H26 125°; C1-N2-C4-C5 119°; N6-C7-O8-C9 4°; C7-O8-C9-C10 69°; O8-C9-C10-O11 14° | 9.8
4: C1-N2-O3-H26 124°; C1-N2-C4-C5 114°; N6-C7-O8-C9 -1°; C7-O8-C9-C10 -66°; O8-C9-C10-O11 163° | 12.4
5: C1-N2-O3-H26 -121°; C1-N2-C4-C5 -120°; N6-C7-O8-C9 1°; C7-O8-C9-C10 177°; O8-C9-C10-O11 173° | 12.5

### Nc1ccc([C@H](O)[C@@H](O)C=O)cc1

1: H14-N1-C2-C3 26°; C4-C5-C6-O7 -137°; C5-C6-O7-H19 -169°; C5-C6-C8-O9 173°; C6-C8-O9-H21 118°; hydrogen bond O7-H···O9 2.19 Å; hydrogen bond O9-H···O11 2.03 Å | 0.0
2: H14-N1-C2-C3 156°; C4-C5-C6-O7 26°; C5-C6-O7-H19 53°; C5-C6-C8-O9 -68°; C6-C8-O9-H21 122°; hydrogen bond O9-H···O11 2.03 Å | 4.8
3: H14-N1-C2-C3 -25°; C4-C5-C6-O7 28°; C5-C6-O7-H19 53°; C5-C6-C8-O9 -67°; C6-C8-O9-H21 122°; hydrogen bond O9-H···O11 2.03 Å | 5.6
4: H14-N1-C2-C3 -27°; C4-C5-C6-O7 -62°; C5-C6-O7-H19 -64°; C5-C6-C8-O9 67°; C6-C8-O9-H21 127°; hydrogen bond O9-H···O11 2.02 Å | 6.6

### O=C(O)CC(=O)OCCl

1: O1-C2-O3-H10 -1°; O1-C2-C4-C5 -3°; C2-C4-C5-O6 101°; C4-C5-O7-C8 179°; C5-O7-C8-Cl9 86° | 0.0
2: O1-C2-O3-H10 -176°; O1-C2-C4-C5 161°; C2-C4-C5-O6 22°; C4-C5-O7-C8 -175°; C5-O7-C8-Cl9 82°; hydrogen bond O3-H···O6 1.79 Å | 1.6
3: O1-C2-O3-H10 0°; O1-C2-C4-C5 3°; C2-C4-C5-O6 -99°; C4-C5-O7-C8 -175°; C5-O7-C8-Cl9 -177° | 7.0
4: O1-C2-O3-H10 180°; O1-C2-C4-C5 -180°; C2-C4-C5-O6 0°; C4-C5-O7-C8 -180°; C5-O7-C8-Cl9 180°; hydrogen bond O3-H···O6 1.76 Å | 9.1

### C#CCC(=O)CCc1ccccc1

1: C2-C3-C4-O5 -143°; C3-C4-C6-C7 155°; C4-C6-C7-C8 -72°; C6-C7-C8-C9 98° | 0.0
2: C2-C3-C4-O5 -127°; C3-C4-C6-C7 110°; C4-C6-C7-C8 -60°; C6-C7-C8-C9 97° | 0.2
3: C2-C3-C4-O5 -115°; C3-C4-C6-C7 -138°; C4-C6-C7-C8 69°; C6-C7-C8-C9 -93° | 0.4
4: C2-C3-C4-O5 129°; C3-C4-C6-C7 -180°; C4-C6-C7-C8 177°; C6-C7-C8-C9 89° | 2.4